Calculated conformers of N#Cc1c(C(F)(F)F)nnc(F)c1C[C@@H](O)C(=O)O (isolated molecules, atoms numbered as in the SMILES, hydrogens last, ±0.4 kJ/mol)

conformer: shape | energy above the lowest (kJ/mol)
1: C3-C4-C5-F6 57°; C11-C13-C14-C15 80°; C13-C14-C15-O16 53°; C14-C15-O16-H23 116°; C14-C15-C17-O18 -118°; hydrogen bond O16-H···O18 2.07 Å | 0.00
2: C3-C4-C5-F6 61°; C11-C13-C14-C15 89°; C13-C14-C15-O16 -47°; C14-C15-O16-H23 116°; C14-C15-C17-O18 -108°; hydrogen bond O16-H···O18 2.08 Å | 0.67
3: C3-C4-C5-F6 -60°; C11-C13-C14-C15 -96°; C13-C14-C15-O16 52°; C14-C15-O16-H23 119°; C14-C15-C17-O18 -119°; hydrogen bond O16-H···O18 2.07 Å | 1.58
4: C3-C4-C5-F6 -179°; C11-C13-C14-C15 -86°; C13-C14-C15-O16 -52°; C14-C15-O16-H23 117°; C14-C15-C17-O18 -110°; hydrogen bond O16-H···O18 2.07 Å | 1.75
5: C3-C4-C5-F6 59°; C11-C13-C14-C15 -73°; C13-C14-C15-O16 165°; C14-C15-O16-H23 120°; C14-C15-C17-O18 -116°; hydrogen bond O16-H···O18 2.05 Å | 2.78